Bond strengths of FCCc1cccc(Cl)c1 (calculated, isolated molecules, 298.15 K, from a machine-learned potential, ±0.5 kcal/mol)

| bond | radicals formed | bond dissociation enthalpy (kcal/mol) |
| --- | --- | --- |
| C-F | fluorine atom ([F]) + [CH2]Cc1cccc(Cl)c1 | 113.2 |
| C-C | [CH2]F + [CH2]c1cccc(Cl)c1 | 79.8 |
| C-C | [CH2]CF + Clc1c[c]ccc1 | 103.7 |
| C-Cl | FCCc1c[c]ccc1 + chlorine atom ([Cl]) | 96.8 |
| C-H | F[CH]Cc1cccc(Cl)c1 + hydrogen atom ([H]) | 100.0 |
| C-H | FC[CH]c1cccc(Cl)c1 + hydrogen atom ([H]) | 89.9 |
| C-H | FCCc1[c]ccc(Cl)c1 + hydrogen atom ([H]) | 113.4 |
| C-H | FCCc1c[c]cc(Cl)c1 + hydrogen atom ([H]) | 112.9 |
| C-H | FCCc1cc[c]c(Cl)c1 + hydrogen atom ([H]) | 114.8 |
| C-H | FCCc1[c]c(Cl)ccc1 + hydrogen atom ([H]) | 114.5 |